Computed enthalpies of homolysis (gas phase, 298.15 K, some bonds left out, from a machine-learned potential, ±0.02 eV)

**O=[N+]([O-])c1cc2ccccc2o1**

| bond | radicals formed | enthalpy of homolysis (eV) |
| --- | --- | --- |
| C-H | O=[N+]([O-])c1[c]c2ccccc2o1 + [H] | 5.296 |
| C-H | O=[N+]([O-])c1cc2ccc[c]c2o1 + [H] | 5.022 |
| C-H | O=[N+]([O-])c1cc2[c]cccc2o1 + [H] | 4.949 |
| C-H | O=[N+]([O-])c1cc2c[c]ccc2o1 + [H] | 4.926 |
| C-H | O=[N+]([O-])c1cc2cc[c]cc2o1 + [H] | 4.916 |
| C-N | O=[N+][O-] + [c]1cc2ccccc2o1 | 3.235 |

**N#Cc1ncc(Cl)cn1**

| bond | radicals formed | enthalpy of homolysis (eV) |
| --- | --- | --- |
| C-C | [C]#N + Clc1cn[c]nc1 | 5.424 |
| C-H | N#Cc1n[c]c(Cl)cn1 + [H] | 4.735 |
| C-Cl | N#Cc1nc[c]cn1 + [Cl] | 4.192 |

**CC(C(=O)O)C(F)F**

| bond | radicals formed | enthalpy of homolysis (eV) |
| --- | --- | --- |
| C-F | CC([CH]F)C(=O)O + [F] | 5.257 |
| O-H | CC(C([O])=O)C(F)F + [H] | 4.807 |
| C-O | CC([C]=O)C(F)F + [OH] | 4.751 |
| C-H | [CH2]C(C(=O)O)C(F)F + [H] | 4.473 |
| C-H | CC([C](F)F)C(=O)O + [H] | 4.454 |
| C-H | C[C](C(=O)O)C(F)F + [H] | 4.045 |
| C-C | C[CH]C(F)F + O=[C]O | 3.937 |
| C-C | [CH3] + O=C(O)[CH]C(F)F | 3.794 |
| C-C | C[CH]C(=O)O + F[CH]F | 3.740 |

**CS(=O)(=O)C1CC(C(=O)O)CO1**

| bond | radicals formed | enthalpy of homolysis (eV) |
| --- | --- | --- |
| O-H | CS(=O)(=O)C1CC(C([O])=O)CO1 + [H] | 4.783 |
| C-O | CS(=O)(=O)C1CC([C]=O)CO1 + [OH] | 4.763 |
| C-H | [CH2]S(=O)(=O)C1CC(C(=O)O)CO1 + [H] | 4.542 |
| C-H | CS(=O)(=O)C1[CH]C(C(=O)O)CO1 + [H] | 4.301 |
| C-H | CS(=O)(=O)[C]1CC(C(=O)O)CO1 + [H] | 4.198 |
| C-H | CS(=O)(=O)C1CC(C(=O)O)[CH]O1 + [H] | 4.192 |
| C-H | CS(=O)(=O)C1C[C](C(=O)O)CO1 + [H] | 3.990 |
| C-C | CS(=O)(=O)C1C[CH]CO1 + O=[C]O | 3.936 |
| C-S | [CH3] + O=C(O)C1COC([S](=O)=O)C1 | 3.098 |
| C-S | C[S](=O)=O + O=C(O)C1C[CH]OC1 | 2.991 |

**C=C(C)C(CC=O)CCC(=O)O**

| bond | radicals formed | enthalpy of homolysis (eV) |
| --- | --- | --- |
| C-H | [CH]=C(C)C(CC=O)CCC(=O)O + [H] | 4.863 |
| O-H | C=C(C)C(CC=O)CCC([O])=O + [H] | 4.768 |
| C-O | C=C(C)C(CC=O)CC[C]=O + [OH] | 4.762 |
| C-C | C=[C]C(CC=O)CCC(=O)O + [CH3] | 4.331 |
| C-H | C=C(C)C([CH]CC(=O)O)CC=O + [H] | 4.328 |
| C-C | C=[C]C + O=CC[CH]CCC(=O)O | 4.226 |
| C-H | C=C(C)C(C[CH]C(=O)O)CC=O + [H] | 4.096 |
| C-C | [CH2]CC(CC=O)C(=C)C + O=[C]O | 4.070 |
| C-H | C=C(C)C([CH]C=O)CCC(=O)O + [H] | 3.971 |
| C-H | C=C(C)C(C[C]=O)CCC(=O)O + [H] | 3.888 |
| C-H | [CH2]C(=C)C(CC=O)CCC(=O)O + [H] | 3.855 |
| C-C | [CH2]C(CC=O)C(=C)C + [CH2]C(=O)O | 3.790 |
| C-H | C=C(C)[C](CC=O)CCC(=O)O + [H] | 3.769 |
| C-C | [CH2]C(CCC(=O)O)C(=C)C + [CH]=O | 3.659 |
| C-C | C=C(C)[CH]CC=O + [CH2]CC(=O)O | 3.319 |
| C-C | C=C(C)[CH]CCC(=O)O + [CH2]C=O | 3.038 |

**CC(=O)CC(=O)CC(=O)C(=O)O**

| bond | radicals formed | enthalpy of homolysis (eV) |
| --- | --- | --- |
| C-O | CC(=O)CC(=O)CC(=O)[C]=O + [OH] | 4.735 |
| C-H | [CH2]C(=O)CC(=O)CC(=O)C(=O)O + [H] | 4.191 |
| C-H | CC(=O)CC(=O)[CH]C(=O)C(=O)O + [H] | 4.057 |
| C-H | CC(=O)[CH]C(=O)CC(=O)C(=O)O + [H] | 3.989 |
| C-C | [CH3] + O=[C]CC(=O)CC(=O)C(=O)O | 3.757 |
| C-C | [CH2]C(=O)CC(C)=O + O=[C]C(=O)O | 3.548 |
| C-C | CC(=O)CC(=O)C[C]=O + O=[C]O | 3.542 |
| C-C | [CH2]C(C)=O + O=[C]CC(=O)C(=O)O | 3.480 |
| C-C | C[C]=O + [CH2]C(=O)CC(=O)C(=O)O | 3.397 |
| C-C | CC(=O)C[C]=O + [CH2]C(=O)C(=O)O | 3.341 |

**CC(=O)Oc1ccc(C#N)o1**

| bond | radicals formed | enthalpy of homolysis (eV) |
| --- | --- | --- |
| C-C | CC(=O)Oc1cc[c]o1 + [C]#N | 6.058 |
| C-H | CC(=O)Oc1[c]cc(C#N)o1 + [H] | 5.273 |
| C-H | CC(=O)Oc1c[c]c(C#N)o1 + [H] | 5.241 |
| C-O | CC([O])=O + N#Cc1cc[c]o1 | 4.635 |
| C-H | [CH2]C(=O)Oc1ccc(C#N)o1 + [H] | 4.256 |
| C-C | [CH3] + N#Cc1ccc(O[C]=O)o1 | 4.203 |
| C-O | C[C]=O + N#Cc1ccc([O])o1 | 2.478 |

**CNCNC1CC1**

| bond | radicals formed | enthalpy of homolysis (eV) |
| --- | --- | --- |
| C-H | CNCNC1[CH]C1 + [H] | 4.749 |
| C-H | CNCN[C]1CC1 + [H] | 4.274 |
| N-H | C[N]CNC1CC1 + [H] | 4.057 |
| C-H | [CH2]NCNC1CC1 + [H] | 4.026 |
| C-N | CNC[NH] + [CH]1CC1 | 3.998 |
| N-H | CNC[N]C1CC1 + [H] | 3.949 |
| C-H | CN[CH]NC1CC1 + [H] | 3.949 |
| C-N | [CH3] + [NH]CNC1CC1 | 3.504 |
| C-N | C[NH] + [CH2]NC1CC1 | 3.365 |
| C-N | [CH2]NC + [NH]C1CC1 | 3.177 |